Enthalpies of homolysis, calculated (isolated molecules, 298.15 K, ±2 kJ/mol)

N#Cc1ccc(ON=O)cc1

bond: radicals formed; enthalpy of homolysis (kJ/mol)
C-C: [C]#N + O=NOc1cc[c]cc1; 560
C-H: N#Cc1[c]cc(ON=O)cc1 + [H]; 480
C-H: N#Cc1c[c]c(ON=O)cc1 + [H]; 479
C-O: N#Cc1cc[c]cc1 + [O]N=O; 305
N-O: N#Cc1ccc([O])cc1 + [N]=O; 86

N#Cc1ccc([N+](=O)[O-])cc1

C-C: [C]#N + O=[N+]([O-])c1cc[c]cc1; 552
C-H: N#Cc1c[c]c([N+](=O)[O-])cc1 + [H]; 487
C-H: N#Cc1[c]cc([N+](=O)[O-])cc1 + [H]; 483
C-N: N#Cc1cc[c]cc1 + O=[N+][O-]; 299

NC(=O)c1ccc(C(F)(F)F)cc1

C-F: NC(=O)c1ccc([C](F)F)cc1 + [F]; 493
C-H: NC(=O)c1c[c]c(C(F)(F)F)cc1 + [H]; 478
C-H: NC(=O)c1[c]cc(C(F)(F)F)cc1 + [H]; 466
N-H: [NH]C(=O)c1ccc(C(F)(F)F)cc1 + [H]; 463
C-C: NC(=O)c1cc[c]cc1 + F[C](F)F; 460
C-C: N[C]=O + FC(F)(F)c1cc[c]cc1; 419
C-N: [NH2] + O=[C]c1ccc(C(F)(F)F)cc1; 413